## Calculated reaction thermochemistry (gas phase, 298.15 K, ±3 kJ/mol)

| reaction | heat of reaction (kJ/mol) |
| --- | --- |
| CC(=O)OOC(C)=O + acetamide, CC(N)=O -> CC(=O)OOC(=O)CC(N)=O + methane, C | -12.4 |